## Geometry and vibrations, calculated (isolated molecules, Å, at the energy minimum)

### CC(=O)[C@H]1C[N@@]1C(F)(F)F, C5H6F3NO

Harmonic vibrations (cm^-1): 42, 76, 116, 130, 173, 245, 290, 381, 423, 456, 542, 560, 595, 636, 691, 741, 787, 925, 966, 975, 1042, 1060, 1118, 1131, 1165, 1188, 1209, 1223, 1256, 1368, 1398, 1435, 1473, 1485, 1518, 1780, 3046, 3118, 3146, 3153, 3169, 3250
Zero-point energy: 3.068 eV
Entropy at 298.15 K (vibrations below 60 cm^-1 counted as 60): 405.2 J/(mol K)
Rotational constants (GHz): 2.201, 1.101, 0.966

16
CC(=O)[C@H]1C[N@@]1C(F)(F)F C5H6F3NO
C -0.238 -1.359 -1.668
F 1.835 -1.095 1.036
H 0.176 -0.924 -2.578
C -0.032 0.896 -0.472
N 0.864 0.895 0.696
C -0.370 1.687 0.726
O -2.073 -0.313 -0.552
C -0.904 -0.287 -0.854
H -0.957 -2.132 -1.918
H 0.594 -1.784 -1.107
H -0.211 2.753 0.745
C 0.943 -0.235 1.528
F 1.339 0.134 2.741
F -0.205 -0.922 1.686
H 0.430 1.383 -1.322
H -1.192 1.303 1.313

### CC(=O)[C@H]1C[N@]1[C@@H]1CO1, C6H9NO2

Harmonic vibrations (cm^-1): 68, 86, 112, 137, 193, 241, 316, 409, 493, 540, 569, 624, 760, 772, 822, 897, 918, 945, 989, 1028, 1060, 1101, 1111, 1135, 1141, 1155, 1174, 1184, 1248, 1280, 1315, 1399, 1417, 1430, 1466, 1477, 1502, 1533, 1768, 3055, 3116, 3126, 3132, 3169, 3169, 3172, 3214, 3230
Zero-point energy: 3.980 eV
Entropy at 298.15 K (vibrations below 60 cm^-1 counted as 60): 392.2 J/(mol K)
Rotational constants (GHz): 4.397, 0.903, 0.851

18
CC(=O)[C@H]1C[N@]1[C@@H]1CO1 C6H9NO2
H 0.327 -0.506 2.719
H -0.446 2.405 -1.817
C -0.079 -1.805 1.090
H 2.051 1.151 -0.441
H -1.962 -0.022 -0.020
O 0.154 -2.993 1.041
C 0.613 2.190 -1.751
H 0.649 -1.430 -0.932
H -1.160 -0.002 -1.678
H -1.335 -0.438 2.189
H 1.285 2.996 -2.015
C -1.057 -0.095 -0.606
N 0.123 0.477 0.010
C 1.048 1.138 -0.848
C 0.057 -0.978 -0.146
C -0.501 -1.116 2.359
H -0.760 -1.866 3.100
O 0.993 0.894 -2.254

### CC(=O)[C@H]1C[N@@]1N, C4H8N2O

Harmonic vibrations (cm^-1): 81, 128, 228, 238, 344, 369, 434, 473, 599, 641, 685, 780, 843, 959, 980, 1012, 1052, 1095, 1120, 1139, 1159, 1212, 1292, 1374, 1389, 1427, 1474, 1484, 1493, 1666, 1735, 3043, 3112, 3120, 3167, 3182, 3222, 3411, 3564
Zero-point energy: 3.392 eV
Entropy at 298.15 K (vibrations below 60 cm^-1 counted as 60): 350.4 J/(mol K)
Rotational constants (GHz): 4.792, 2.071, 1.824

15
CC(=O)[C@H]1C[N@@]1N C4H8N2O
H 1.235 1.724 2.107
H -1.383 1.141 -1.989
H -1.864 0.637 -0.498
H -1.497 -1.595 0.163
H 1.958 1.584 0.484
H -0.358 -2.605 -0.875
C 0.394 -0.594 -0.303
N -0.571 -0.566 -1.480
N -1.667 0.333 -1.451
C 1.476 1.042 1.298
O -0.877 0.662 1.240
H 2.182 0.286 1.644
C 0.223 0.381 0.795
H 1.408 -0.801 -0.612
C -0.660 -1.629 -0.524

### CC(=O)[C@H]1C[N@]1S, C4H7NOS

Harmonic vibrations (cm^-1): 52, 109, 132, 158, 201, 299, 365, 461, 509, 554, 686, 765, 840, 917, 932, 1016, 1038, 1069, 1104, 1130, 1160, 1231, 1279, 1382, 1398, 1477, 1486, 1507, 1765, 2706, 3048, 3121, 3125, 3170, 3180, 3218
Zero-point energy: 2.888 eV
Entropy at 298.15 K (vibrations below 60 cm^-1 counted as 60): 375.9 J/(mol K)
Rotational constants (GHz): 4.902, 1.193, 1.126

14
CC(=O)[C@H]1C[N@]1S C4H7NOS
O -2.152 0.619 -1.086
H -2.087 -1.884 -0.693
H -0.359 -1.874 -0.218
H 0.335 -0.183 1.848
H 2.786 0.339 -1.738
N 1.242 0.083 -0.079
H -1.608 -1.459 0.954
C 0.681 0.584 1.170
C -1.326 -1.391 -0.098
H -0.003 1.840 -0.507
C -1.255 0.059 -0.493
C -0.036 0.835 -0.110
H 1.155 1.441 1.631
S 2.630 0.991 -0.581

### CC(=O)[C@H]1C[N@@]1S, C4H7NOS

Harmonic vibrations (cm^-1): 56, 139, 182, 228, 327, 361, 370, 402, 570, 594, 636, 776, 848, 953, 969, 991, 1022, 1054, 1108, 1127, 1165, 1209, 1269, 1388, 1422, 1472, 1483, 1493, 1754, 2621, 3041, 3111, 3119, 3165, 3169, 3222
Zero-point energy: 2.902 eV
Entropy at 298.15 K (vibrations below 60 cm^-1 counted as 60): 362.7 J/(mol K)
Rotational constants (GHz): 3.570, 1.657, 1.438

14
CC(=O)[C@H]1C[N@@]1S C4H7NOS
C -0.144 -0.186 -0.759
H 2.170 -0.344 0.990
S 2.084 -1.504 0.311
H 0.989 0.294 -2.617
H 1.667 1.006 -1.054
C -0.380 0.434 0.581
N 1.031 -1.063 -0.959
H -1.024 -0.541 -1.279
O 0.494 1.052 1.156
C 1.050 0.259 -1.538
H -1.849 -0.862 1.393
H -1.833 0.769 2.106
C -1.734 0.203 1.186
H -2.520 0.481 0.483

### CC(=O)[C@H]1CN1c1ccc(N)cc1, C10H12N2O

Harmonic vibrations (cm^-1): 39, 50, 76, 98, 118, 171, 232, 251, 269, 348, 371, 417, 436, 454, 511, 536, 547, 592, 649, 653, 715, 739, 771, 821, 835, 850, 910, 938, 943, 959, 963, 1025, 1030, 1068, 1089, 1100, 1126, 1143, 1154, 1188, 1202, 1282, 1295, 1307, 1326, 1352, 1399, 1420, 1466, 1471, 1476, 1512, 1556, 1637, 1658, 1676, 1764, 3054, 3118, 3124, 3157, 3169, 3172, 3172, 3190, 3192, 3214, 3561, 3662
Zero-point energy: 5.565 eV
Entropy at 298.15 K (vibrations below 60 cm^-1 counted as 60): 462.2 J/(mol K)
Rotational constants (GHz): 2.323, 0.371, 0.343

25
CC(=O)[C@H]1CN1c1ccc(N)cc1 C10H12N2O
C 0.277 0.159 -1.324
H 3.586 -0.223 -3.458
N -0.754 -0.273 0.845
C 2.650 -0.176 -1.659
H -0.693 0.423 -1.723
C -3.612 -0.632 1.248
H 1.283 0.450 -3.192
H -1.207 -0.014 2.932
C -3.074 0.736 0.932
C 1.650 -0.535 0.515
O -3.792 1.679 0.676
H -1.255 1.810 0.412
H -3.305 -1.326 0.466
C -0.749 0.476 2.084
C -1.591 0.921 0.931
H -3.195 -1.012 2.180
C 0.397 -0.190 0.018
H 0.119 1.086 2.299
C 2.764 -0.527 -0.314
H 4.535 -0.706 -2.190
H 1.753 -0.818 1.554
H 3.734 -0.791 0.089
C 1.391 0.167 -2.153
H -4.694 -0.583 1.310
N 3.784 -0.101 -2.478